Electron affinities of radicals, computed (gas phase, 298.15 K, machine-learned potential, ±2 kJ/mol)

radical                                    anion                                       electron affinity (kJ/mol)
CC#CC=CCO[O]                               CC#CC=CCO[O-]                               139
[CH2]C(=O)NCNc1cccc(Br)c1                  [CH2-]C(=O)NCNc1cccc(Br)c1                  192
CC(=O)NC[N]c1cccc(Br)c1                    CC(=O)NC[N-]c1cccc(Br)c1                    226
CC(C)C1=Cc2cccc(C3CC3)c2[N]1               CC(C)c1cc2cccc(C3CC3)c2[n-]1                238
CC([CH]S(C)(=O)=O)c1ccc(C(=O)CC(N)=O)nn1   CC([CH-]S(C)(=O)=O)c1ccc(C(=O)CC(N)=O)nn1   254
[CH2]S(=O)(=O)CC(C)c1ccc(C(=O)CC(N)=O)nn1  [CH2-]S(=O)(=O)CC(C)c1ccc(C(=O)CC(N)=O)nn1  265
CC#CC1=N[N]C=C1                            CC#Cc1cc[n-]n1                              284
CC(=O)[N]CNc1cccc(Br)c1                    CC(=O)[N-]CNc1cccc(Br)c1                    315
CC(CS(C)(=O)=O)c1ccc(C(=O)[CH]C(N)=O)nn1   CC(CS(C)(=O)=O)c1ccc(C(=O)[CH-]C(N)=O)nn1   323
CC(CS(C)(=O)=O)c1ccc(C(=O)CC([NH])=O)nn1   CC(CS(C)(=O)=O)c1ccc(C(=O)CC([NH-])=O)nn1   346
[NH]C(=O)c1ccc(C(F)(F)F)nc1                [NH-]C(=O)c1ccc(C(F)(F)F)nc1                348
NCCC(=O)OP([O])(=O)O                       NCCC(=O)OP(=O)([O-])O                       434